**Calculated isomers (isolated molecules, 298.15 K)**

C10H13NO2 (±2 kJ/mol):

isomer: ΔH relative to the lowest isomer listed (kJ/mol)
CO[C@H](C=O)Cc1ccc(N)cc1: 114.3
CO/C=N/Cc1ccc(OC)cc1: 158.8
C=C[C@H](OC/C=C\C#CC)C(N)=O: 293.4
COCCc1cccc(C(N)=O)c1: 30.3
C#CC/C=C\N[C@H](C=C)C(=O)OC: 332.7
CO/C=C/[C@H](O)c1ccc(N)cc1: 143.1
Cc1cccc(C(=O)NCCO)c1: 0.0
CNC(=O)Cc1ccc(OC)cc1: 42.9

C9H14OS (±0.9 kJ/mol):

CSCC(=O)/C=C/C1CCC1: 0.0
CSCC(=O)/C=C\C1CCC1: 8.0